Conformers of O=C(c1cnno1)[C@H]1CCC[C@@H]2CCCC[C@@H]21 (computed, gas phase, atoms numbered as in the SMILES, hydrogens last, ±0.4 kJ/mol)

| conformer | shape | energy above the lowest (kJ/mol) |
| --- | --- | --- |
| 1 | O1-C2-C3-C4 -7°; O1-C2-C8-C9 -14°; C2 on C8 axial; C13 on C12 equatorial; C16 on C17 axial; C11 on C12 axial; C8 on C17 equatorial | 0.00 |
| 2 | O1-C2-C3-C4 7°; O1-C2-C8-C9 -112°; C2 on C8 axial; C13 on C12 equatorial; C16 on C17 axial; C11 on C12 axial; C8 on C17 equatorial | 1.22 |
| 3 | O1-C2-C3-C4 170°; O1-C2-C8-C9 -17°; C2 on C8 axial; C13 on C12 equatorial; C16 on C17 axial; C11 on C12 axial; C8 on C17 equatorial | 8.36 |
| 4 | O1-C2-C3-C4 -170°; O1-C2-C8-C9 -109°; C2 on C8 axial; C13 on C12 equatorial; C16 on C17 axial; C11 on C12 axial; C8 on C17 equatorial | 9.34 |
| 5 | O1-C2-C3-C4 3°; O1-C2-C8-C9 -99° | 20.46 |